## Computed isomers (isolated molecules, 298.15 K)

### C8H9F3O2 (±0.2 kcal/mol)

isomer: ΔH relative to the lowest isomer listed (kcal/mol)
O=C[C@H]1C[C@H](C(F)(F)F)CCC1=O: 0.0
O=C[C@H]1C[C@@H](C(F)(F)F)CCC1=O: 0.4

### C13H17NO2 (±0.3 kcal/mol)

O=C(O)[C@H]1CCN[C@H](Cc2ccccc2)C1: 0.0
O=C(O)[C@H]1CCN[C@@H](Cc2ccccc2)C1: 0.3

### C6H14NO2P (±0.2 kcal/mol)

CP(C)C/C(CCO)=N\O: 0.0
CP(C)C/C(CCO)=N/O: 1.4

### C10H13NO (±0.2 kcal/mol)

OCC/C=N/Cc1ccccc1: 0.0
OCC/C=N\Cc1ccccc1: 5.5

### C7H14N2 (±0.19 kcal/mol)

NC[C@H]1C[N@]1C1CCC1: 0.0
NC[C@H]1C[N@@]1C1CCC1: 3.8

### C7H7F3O2 (±0.5 kcal/mol)

CC(=O)CC(=C=O)CC(F)(F)F: 0.0
CC(=O)OC=C=CCC(F)(F)F: 13.9
C=C[C@H](O)/C=C/C(=O)C(F)(F)F: 20.2
C#C[C@H](O)CC(=O)CC(F)(F)F: 26.7
CC(=O)CC=C=COC(F)(F)F: 27.2
C#CCC/C(O)=C/OC(F)(F)F: 35.3

### C14H16 (±0.2 kcal/mol)

C#Cc1cccc(/C=C/C(C)(C)C)c1: 0.0
C#Cc1cccc(/C=C\C(C)(C)C)c1: 5.6

### C14H17N5O3 (±0.3 kcal/mol)

O=C[C@H]1CNc2c(/C=N/O)cc(C(=O)N[C@@H]3CCNC3)nc21: 0.0
O=C[C@H]1CNc2c(/C=N/O)cc(C(=O)N[C@H]3CCNC3)nc21: 0.4
O=C[C@H]1CNc2c(/C=N\O)cc(C(=O)N[C@H]3CCNC3)nc21: 3.6
O=C[C@H]1CNc2c(/C=N\O)cc(C(=O)N[C@@H]3CCNC3)nc21: 3.7